Distorted molecules, calculated positions (Å) and forces (eV/Å, ±0.009). Atoms in the order of the SMILES, hydrogens last

**O=C(CB(O)O)SCc1ccc(Cl)cc1**

Energy above the relaxed shape: 1.42 eV

{"atoms": ["O", "C", "C", "B", "O", "O", "S", "C", "C", "C", "C", "C", "Cl", "C", "C", "H", "H", "H", "H", "H", "H", "H", "H", "H", "H"],
 "positions": [[1.47, -0.11, -0.98], [0.52, 0.39, -1.54], [0.14, 0.05, -2.96], [1.39, 0.0, -3.95], [2.63, -0.28, -3.51], [1.25, 0.21, -5.29], [-0.53, 1.58, -0.78], [0.19, 1.63, 0.88], [-0.33, 0.55, 1.78], [-1.58, 0.68, 2.38], [-2.09, -0.32, 3.2], [-1.33, -1.47, 3.41], [-1.95, -2.72, 4.43], [-0.2, -1.44, 2.78], [0.41, -0.61, 2.0], [-0.27, -0.96, -2.93], [-0.66, 0.71, -3.31], [2.63, -0.41, -2.55], [0.35, 0.42, -5.55], [-0.05, 2.62, 1.27], [1.27, 1.55, 0.75], [-2.17, 1.57, 2.21], [-3.05, -0.22, 3.67], [0.49, -2.52, 3.0], [1.37, -0.73, 1.53]],
 "forces": [[0.0, 0.0, 0.02], [0.0, 0.0, -0.01], [-0.01, 0.01, 0.02], [0.03, -0.01, 0.0], [-0.01, 0.01, -0.01], [-0.01, 0.01, 0.0], [0.01, -0.01, 0.01], [-0.05, 0.07, 0.0], [0.17, 0.83, -0.57], [-0.03, 0.05, -0.01], [-0.86, 0.26, 0.33], [-4.45, 1.64, 1.52], [0.41, 0.1, -0.28], [6.15, -10.07, 2.15], [0.72, 4.37, -2.78], [0.01, 0.0, 0.0], [0.0, 0.0, 0.0], [0.0, 0.0, 0.01], [0.0, 0.0, 0.0], [0.01, 0.02, -0.02], [-0.02, 0.01, 0.0], [0.01, -0.02, 0.0], [-0.07, 0.12, -0.03], [-1.9, 2.94, -0.57], [-0.09, -0.3, 0.2]]}

Bond to hydrogen, length, relaxed length, force on H away from its neighbour:
C3–H16 1.09 1.09 0.00
C3–H17 1.09 1.09 0.00
O5–H18 0.97 0.97 0.01
O6–H19 0.96 0.96 0.00
C8–H20 1.09 1.09 0.01
C8–H21 1.09 1.09 -0.02
C10–H22 1.08 1.08 -0.02
C11–H23 1.07 1.07 0.06
C14–H24 1.30 1.08 -3.55
C15–H25 1.08 1.08 -0.13

**CC/C(C)=C/F**

Energy above the relaxed shape: 1.41 eV

{"atoms": ["C", "C", "C", "C", "C", "F", "H", "H", "H", "H", "H", "H", "H", "H", "H"],
 "positions": [[0.29, 0.72, -1.64], [0.57, 0.96, -0.2], [0.09, -0.24, 0.62], [-1.39, -0.76, 0.65], [0.92, -0.95, 1.33], [0.76, -1.96, 2.11], [0.86, -0.12, -1.96], [0.57, 1.62, -2.21], [-0.82, 0.5, -1.9], [-0.15, 1.74, 0.19], [1.47, 1.17, 0.02], [-1.59, -1.46, 1.34], [-1.96, 0.2, 0.92], [-1.66, -0.91, -0.39], [1.96, -0.64, 1.4]],
 "forces": [[-1.6, 0.84, -1.68], [-9.14, -1.8, 1.12], [-2.29, -1.2, -0.22], [1.33, 6.36, -2.9], [3.72, 2.26, -0.48], [-1.53, -2.36, 1.4], [0.47, -0.6, -0.59], [-0.05, -0.52, -0.07], [1.78, 0.38, 0.74], [1.19, -0.24, -0.61], [6.38, 1.57, 1.36], [-0.5, -2.73, 1.99], [0.28, -1.3, -0.14], [-0.36, -0.81, 0.27], [0.33, 0.15, -0.19]]}

Bond to hydrogen, length, relaxed length, force on H away from its neighbour:
C1–H7 1.06 1.09 0.90
C1–H8 1.10 1.09 -0.40
C1–H9 1.16 1.09 -1.94
C2–H10 1.13 1.10 -1.13
C2–H11 0.95 1.09 6.71
C4–H12 1.00 1.09 3.37
C4–H13 1.15 1.09 -1.26
C4–H14 1.08 1.09 -0.06
C5–H15 1.09 1.07 0.35

**OCCCOCCl**

Energy above the relaxed shape: 0.90 eV

{"atoms": ["O", "C", "C", "C", "O", "C", "Cl", "H", "H", "H", "H", "H", "H", "H", "H", "H"],
 "positions": [[-1.68, -0.16, -1.44], [-1.31, 1.14, -0.92], [0.1, 1.22, -0.7], [0.65, 0.44, 0.45], [0.52, -0.95, 0.02], [0.94, -1.89, 0.97], [-0.1, -2.0, 2.34], [-1.2, -0.87, -1.06], [-1.85, 1.12, 0.07], [-1.77, 1.9, -1.55], [0.41, 2.37, -0.38], [0.62, 1.07, -1.65], [0.15, 0.7, 1.34], [1.78, 0.64, 0.54], [1.9, -1.58, 1.41], [0.98, -2.83, 0.52]],
 "forces": [[-1.2, 1.63, -1.81], [-3.28, -2.63, 1.97], [3.16, 4.54, 0.47], [2.3, -0.98, -2.14], [-0.08, -0.06, 1.02], [1.24, 2.22, 0.1], [-1.15, -0.15, 1.11], [1.03, -0.47, 0.91], [0.49, 0.86, -0.68], [0.23, -0.03, -0.29], [-0.9, -2.53, -0.92], [0.28, -0.28, 0.26], [-0.63, -0.27, 1.12], [-1.46, -0.21, 0.13], [-0.14, -0.3, -0.47], [0.11, -1.35, -0.81]]}

Bond to hydrogen, length, relaxed length, force on H away from its neighbour:
O1–H8 0.94 0.96 1.25
C2–H9 1.13 1.09 -0.85
C2–H10 1.09 1.09 0.05
C3–H11 1.23 1.09 -2.82
C3–H12 1.09 1.09 -0.05
C4–H13 1.05 1.10 1.18
C4–H14 1.15 1.09 -1.46
C6–H15 1.10 1.08 -0.39
C6–H16 1.04 1.08 1.57